Calculated interaction energies (isolated molecules, molecules kept rigid in the shapes that they have in contact, zero with the same shapes far apart, from a machine-learned potential, ±0.4 kJ/mol):

**C=C[SiH2]OC and 2-pyridone, O=c1cccc[nH]1, O···H**

distance (Å): interaction energy (kJ/mol)
- 1.47: -16.7
- 1.67: -38.7
- 1.87: -43.5
- 2.07: -40.8
- 2.27: -35.6
- 2.57: -27.2
- 2.87: -20.3
- 3.37: -12.5
- 3.87: -7.9
- 4.87: -3.6
- 5.87: -1.8
- 7.87: -0.7

**CC(C)CC=S and methane, C, S···C**

- 3.98: -3.7
- 4.18: -5.8
- 4.38: -6.3
- 4.58: -5.9
- 4.78: -5.2
- 5.08: -4.1
- 5.38: -3.1
- 5.88: -1.9
- 6.38: -1.1
- 7.38: -0.5
- 8.38: -0.2
- 10.38: -0.1

**C=C(O)CC and acetonitrile, CC#N, H···N**

- 1.59: -10.5
- 1.79: -23.9
- 1.99: -26.8
- 2.19: -25.3
- 2.39: -22.2
- 2.69: -17.3
- 2.99: -13.2
- 3.49: -8.5
- 3.99: -5.6
- 4.99: -2.7
- 5.99: -1.5
- 7.99: -0.7